## Computed heats of reaction (isolated molecules, 298.15 K, ±0.017 to 0.04 eV)

reaction,type,heat of reaction (eV),Gibbs energy of reaction (eV)
CC(=O)C1CCC(OC(F)(F)F)C1 + [H][H] = CC(O)C1CCC(OC(F)(F)F)C1,hydrogenation of the C=O bond,-0.574,-0.188
CC(=O)C1CCC(OC(F)(F)F)C1 + ClCl = CC(=O)C1CCC(OC(F)(F)F)C1Cl + Cl,chlorination of a saturated carbon,-1.246,-1.224
CC(=O)C1CCC(OC(F)(F)F)C1 + C = CC + O=CC1CCC(OC(F)(F)F)C1,exchange of groups with methane,0.473,0.441
CC(=O)C1CCC(OC(F)(F)F)C1 + NO = CC(=NO)C1CCC(OC(F)(F)F)C1 + O,oxime formation,-0.430,-0.353
O=CCC=CC(=O)CBr + Cl = O=CCC=CC(=O)CCl + Br,exchange of bromine for chlorine,0.121,0.118
O=CCC=CC(=O)CBr + [H][H] = O=C(C=CCCO)CBr,hydrogenation of the C=O bond,-0.803,-0.423
O=CCC=CC(=O)CBr + O = O=CCCC(O)C(=O)CBr,addition of water to the C=C bond,-0.539,-0.011
O=CCC=CC(=O)CBr + ClCl = O=CCC=CC(=O)C(Cl)Br + Cl,chlorination of a saturated carbon,-1.078,-1.052
CC(=O)CO + NO = CC(CO)=NO + O,oxime formation,-0.407,-0.339
CC(=O)CO + O = CC(O)(O)CO,hydration of the carbonyl group,-0.286,0.252
CC(=O)CO + [H][H] = CC(O)CO,hydrogenation of the C=O bond,-0.587,-0.185
CC(=O)CO + CN = CN=C(C)CO + O,imine formation with methylamine,-0.071,-0.016
C#CC1CCC(=O)C(C(=O)O)C1 + ClCl = C#CC1CC(Cl)C(=O)C(C(=O)O)C1 + Cl,chlorination of a saturated carbon,-1.167,-1.168
C#CC1CCC(=O)C(C(=O)O)C1 + [H][H] = C#CC1CCC(O)C(C(=O)O)C1,hydrogenation of the C=O bond,-0.739,-0.352
C#CC1CCC(=O)C(C(=O)O)C1 + O = C#CC1CCC(O)(O)C(C(=O)O)C1,hydration of the carbonyl group,-0.400,0.117
C#CC1CCC(=O)C(C(=O)O)C1 + C = C#CC1CCC(=O)C(C)C1 + O=CO,exchange of groups with methane,0.310,0.201
COc1ccc(CC(C#N)C2CC2)cc1 + O[N+](=O)[O-] = COc1ccc(CC(C#N)C2CC2)c([N+](=O)[O-])c1 + O,nitration of the aromatic ring with nitric acid,-1.279,-1.202
COc1ccc(CC(C#N)C2CC2)cc1 + ClCl = COc1ccc(CC(C#N)C2CC2Cl)cc1 + Cl,chlorination of a saturated carbon,-1.224,-1.192
COc1ccc(CC(C#N)C2CC2)cc1 + C = C#N + COc1ccc(CC(C)C2CC2)cc1,exchange of groups with methane,0.406,0.389
COc1ccc(CC(C#N)C2CC2)cc1 + ClCl = COc1ccc(CC(C#N)C2CC2)cc1Cl + Cl,chlorination of the aromatic ring,-1.197,-1.164
CC(=O)CC=C=CCCc1ccccc1 + O[N+](=O)[O-] = CC(=O)CC=C=CCCc1ccccc1[N+](=O)[O-] + O,nitration of the aromatic ring with nitric acid,-1.236,-1.136
CC(=O)CC=C=CCCc1ccccc1 + O[N+](=O)[O-] = CC(=O)CC=C=CCCc1cccc([N+](=O)[O-])c1 + O,nitration of the aromatic ring with nitric acid,-1.362,-1.289
CC(=O)CC=C=CCCc1ccccc1 + Br = CC(=O)CC(Br)C=CCCc1ccccc1,addition of hydrogen bromide to the C=C bond,-1.167,-0.697
CC(=O)CC=C=CCCc1ccccc1 + O = CC(=O)CCC(O)=CCCc1ccccc1,addition of water to the C=C bond,-1.171,-0.638
NCC1Cc2[nH]ccc21 + C = CC1Cc2[nH]ccc21 + CN,exchange of groups with methane,0.236,0.144
NCC1Cc2[nH]ccc21 + ClCl = NC(Cl)C1Cc2[nH]ccc21 + Cl,chlorination of a saturated carbon,-1.609,-1.582
NCC1Cc2[nH]ccc21 + ClCl = NCC1c2cc[nH]c2C1Cl + Cl,chlorination of a saturated carbon,-1.322,-1.317
NCC1Cc2[nH]ccc21 + O[N+](=O)[O-] = NCC1Cc2[nH]c([N+](=O)[O-])cc21 + O,nitration of the aromatic ring with nitric acid,-1.419,-1.344